Calculated positions (Å) and forces (eV/Å, ±0.009), distorted molecules. Atoms in the order of the SMILES, hydrogens last

## C=CC[C@H](C=C)C[C@H](C=C)[C@@H]1CO1

Energy above the relaxed shape: 0.370 eV

31
positions, forces
C 0.967 0.731 3.645 -0.008 -0.002 -0.009
C -0.135 0.937 2.926 -0.108 0.095 0.005
C -0.544 0.092 1.759 -3.964 4.564 0.599
C -0.612 0.882 0.443 -0.069 0.087 -0.005
C -1.627 1.982 0.531 0.045 0.016 -0.025
C -1.352 3.280 0.413 -0.010 -0.005 0.005
C -0.956 -0.027 -0.741 -0.002 -0.008 -0.010
C 0.052 -1.151 -1.022 -0.026 -0.024 0.040
C 1.424 -0.599 -1.255 0.006 0.021 -0.023
C 2.486 -0.880 -0.501 -0.015 -0.024 0.022
C -0.453 -1.952 -2.201 0.023 0.005 0.000
C 0.424 -2.591 -3.177 -0.011 0.001 -0.015
O -0.264 -1.374 -3.494 -0.002 0.002 -0.002
H 1.638 -0.088 3.421 0.021 -0.016 -0.001
H 1.226 1.375 4.473 0.008 -0.012 -0.007
H -0.779 1.773 3.172 0.006 0.012 0.014
H -1.531 -0.346 1.945 -0.051 0.083 0.010
H 0.077 -0.633 1.671 4.153 -4.824 -0.627
H 0.369 1.333 0.268 0.003 -0.004 0.003
H -2.654 1.670 0.697 -0.023 -0.008 0.004
H -0.338 3.623 0.253 0.006 0.003 -0.007
H -2.127 4.030 0.476 -0.010 0.008 0.001
H -1.943 -0.472 -0.573 0.009 0.004 0.004
H -1.039 0.585 -1.643 -0.001 0.008 0.000
H 0.088 -1.836 -0.169 0.002 0.011 0.008
H 1.523 0.083 -2.093 0.001 -0.003 0.004
H 2.415 -1.557 0.341 -0.001 0.003 -0.003
H 3.452 -0.441 -0.703 0.021 0.010 -0.004
H -1.443 -2.378 -2.063 -0.004 -0.002 0.005
H 1.496 -2.489 -3.068 0.000 0.000 0.006
H 0.076 -3.461 -3.719 0.003 0.000 0.007

## S[C@H]1CN1

Energy above the relaxed shape: 4.392 eV

9
positions, forces
S -0.179 -0.244 1.787 -0.884 0.547 -0.043
C 0.116 0.373 0.129 12.862 3.105 8.854
C 0.492 -0.545 -1.074 -14.223 -5.686 14.530
N -0.614 0.304 -0.830 -11.542 0.440 -8.307
H -0.947 0.865 2.099 0.561 -0.859 -0.058
H 0.921 1.362 0.272 -2.288 -2.403 -0.496
H 0.207 -1.669 -0.831 0.853 2.275 -0.303
H 1.134 -0.517 -1.617 12.950 2.260 -11.786
H -1.540 -0.104 -0.414 1.711 0.322 -2.391

## OC/C=C/C=C\c1ccncc1

Energy above the relaxed shape: 6.342 eV

23
positions, forces
O 3.311 1.573 -2.787 3.279 -0.005 -2.678
C 2.822 1.848 -1.594 -8.304 0.297 -0.509
C 2.478 0.709 -0.762 4.996 -0.727 1.949
C 1.309 0.343 -0.313 11.143 -8.954 5.455
C 1.212 -1.065 0.467 3.489 3.560 0.361
C 0.172 -1.489 1.134 -3.476 -2.067 0.777
C -1.255 -0.906 1.054 0.690 -4.179 -1.272
C -1.456 0.393 1.136 -7.713 -1.310 -0.719
C -2.911 0.893 0.949 7.570 -6.433 0.624
N -3.763 0.065 0.640 -4.775 -1.995 -0.514
C -3.544 -1.268 0.616 -8.937 -0.715 -2.515
C -2.446 -1.855 0.680 9.656 -2.422 2.254
H 2.827 0.917 -3.251 -0.666 -0.742 -0.231
H 1.641 2.214 -1.789 2.304 0.160 0.416
H 3.244 2.671 -1.178 1.830 1.948 1.415
H 3.480 0.242 -0.358 -2.180 0.067 -0.610
H 0.522 0.599 -0.581 -12.598 5.011 -4.464
H 2.176 -1.478 0.923 -0.973 0.424 -1.618
H 0.308 -2.505 1.638 -0.481 1.613 -0.377
H -0.828 1.102 1.230 4.920 4.411 1.068
H -3.127 1.810 0.939 -1.487 7.335 0.117
H -4.540 -2.024 0.289 2.615 2.569 1.079
H -2.174 -2.979 0.622 -0.904 2.154 -0.008

## NC/C(=N\O)c1ccco1

Energy above the relaxed shape: 1.744 eV

18
positions, forces
N -1.997 1.013 1.616 2.698 3.381 -0.472
C -0.382 1.171 1.369 -5.575 -0.965 -3.464
C -0.149 0.736 -0.092 1.015 -0.075 4.302
N -0.394 1.473 -1.049 -0.641 1.096 -4.099
O -1.056 2.606 -0.725 -0.104 -0.834 4.567
C 0.503 -0.485 -0.418 1.188 -1.122 2.694
C 0.994 -1.033 -1.526 0.866 -2.225 0.811
C 1.624 -2.303 -1.119 -0.262 0.130 -3.506
C 1.399 -2.380 0.176 2.530 -3.605 2.040
O 0.913 -1.351 0.766 -2.920 3.888 -1.923
H -2.191 0.068 1.474 -0.636 -1.526 -0.668
H -2.426 1.654 0.891 0.544 -1.555 1.050
H 0.042 0.563 2.036 1.801 -2.224 2.423
H -0.200 2.170 1.528 0.624 2.056 0.170
H -1.182 3.105 -1.459 -0.235 1.738 -3.628
H 0.917 -0.691 -2.510 -0.187 0.621 -1.035
H 2.057 -3.067 -1.824 -0.579 1.037 1.204
H 1.707 -3.162 0.878 -0.127 0.182 -0.467

## CC(=O)CC/C(Cc1ccccc1)=N\O

Energy above the relaxed shape: 0.483 eV

30
positions, forces
C 2.984 -2.624 1.826 0.066 1.803 -0.212
C 2.130 -1.521 1.202 -0.531 -1.233 3.493
O 2.333 -1.095 0.129 0.623 1.184 -3.127
C 1.000 -1.000 2.093 -0.370 -0.321 -0.551
C 0.010 -0.106 1.308 -0.506 0.443 1.824
C -0.825 -0.823 0.312 -0.705 -1.323 1.020
C -0.575 -0.624 -1.121 -0.086 -1.962 -1.422
C -0.796 0.774 -1.544 0.378 1.161 -0.459
C -2.095 1.333 -1.548 2.193 -0.530 -0.322
C -2.248 2.629 -1.940 -2.041 1.869 0.299
C -1.160 3.432 -2.246 -1.007 1.268 -0.606
C 0.090 2.876 -2.260 1.660 1.906 -0.711
C 0.311 1.579 -1.927 -1.120 -1.881 0.789
N -1.776 -1.663 0.620 0.820 1.006 -0.378
O -1.935 -1.754 2.016 0.476 0.296 0.076
H 2.412 -3.501 1.894 -0.630 -1.327 -0.060
H 3.247 -2.333 2.828 0.093 0.101 0.496
H 3.881 -2.727 1.251 0.354 -0.358 -0.363
H 1.452 -0.456 2.933 -0.130 -0.090 -0.176
H 0.477 -1.877 2.503 0.130 0.328 0.040
H 0.562 0.685 0.830 0.155 0.260 -0.267
H -0.690 0.372 2.051 0.714 -0.440 -0.647
H 0.449 -0.983 -1.389 -0.698 0.483 0.316
H -1.285 -1.319 -1.642 0.519 0.627 0.227
H -2.920 0.744 -1.283 -1.015 -0.781 0.372
H -3.282 3.089 -1.913 1.331 -0.602 -0.164
H -1.321 4.501 -2.531 0.225 -1.122 0.322
H 0.945 3.510 -2.552 -0.503 -0.398 0.217
H 1.305 1.155 -1.918 0.008 -0.042 -0.027
H -2.698 -2.313 2.096 -0.402 -0.326 0.000

## CSC(=O)/C=C\[C@H](O)C#N

Energy above the relaxed shape: 1.446 eV

17
positions, forces
C -2.623 -0.619 -1.938 5.664 -2.654 0.371
S -2.239 0.760 -0.922 0.351 1.217 0.465
C -0.562 0.491 -0.496 0.953 -5.464 -1.429
O 0.055 -0.590 -0.783 -1.837 2.215 -0.158
C 0.056 1.401 0.353 2.538 3.095 3.559
C 1.146 1.291 1.221 -3.114 -5.956 -6.355
C 1.995 -0.004 1.182 -0.847 0.142 1.806
O 2.581 -0.465 0.041 2.812 1.161 0.790
C 1.248 -1.093 1.815 -1.929 -1.022 0.643
N 0.546 -1.891 2.297 0.846 0.614 -0.350
H -3.587 -0.572 -2.188 -3.692 0.307 -1.146
H -2.411 -1.583 -1.364 -0.418 1.276 -0.625
H -1.902 -0.680 -2.829 -1.305 0.311 1.126
H -0.393 2.358 0.414 -0.683 0.901 -0.020
H 1.500 2.019 1.755 1.508 4.197 2.944
H 2.730 0.168 1.927 1.406 0.299 0.274
H 1.909 -0.661 -0.550 -2.253 -0.640 -1.897

## N#CC/C=C\CS

Energy above the relaxed shape: 1.350 eV

14
positions, forces
N -2.332 -2.274 -0.889 -11.404 -8.549 2.710
C -1.498 -1.648 -1.099 12.601 9.294 -2.411
C -0.293 -0.720 -1.334 -1.024 -3.234 2.176
C -0.553 0.571 -0.745 -1.636 3.606 0.819
C 0.106 1.156 0.281 0.183 1.701 -0.478
C 1.333 0.642 0.977 -3.733 -3.300 -1.018
S 0.912 0.277 2.675 -0.447 -0.520 0.720
H 0.608 -1.240 -0.897 -0.943 0.564 -0.792
H -0.307 -0.703 -2.363 0.835 0.336 -2.387
H -1.446 1.209 -1.160 1.731 -1.556 0.683
H -0.172 2.209 0.597 0.025 -1.527 -0.439
H 2.076 1.301 1.026 2.989 2.710 -0.071
H 1.631 -0.275 0.461 0.467 0.222 0.297
H -0.158 -0.498 2.372 0.358 0.253 0.191

## CP(C)/C=C\[C@H]1C[C@H]1CC#N

Energy above the relaxed shape: 4.853 eV

25
positions, forces
C -0.131 -3.578 -0.466 -5.488 -1.566 -1.325
P -0.444 -1.987 0.347 -0.375 1.418 0.181
C -2.277 -1.626 -0.223 4.714 -9.795 -4.059
C 0.539 -0.780 -0.795 -7.514 -12.165 -4.932
C 1.074 0.281 -0.619 4.697 8.480 1.241
C 1.312 0.763 0.718 -1.468 -1.189 2.318
C 2.147 1.895 0.995 11.542 0.104 1.339
C 0.868 2.115 1.254 -8.742 2.974 -3.358
C 0.031 3.027 0.081 -0.158 -5.384 0.487
C -1.399 2.462 0.005 2.142 1.501 -0.084
N -2.501 2.152 -0.137 -0.309 -0.366 0.102
H -0.874 -4.453 -0.032 1.967 2.249 -0.522
H -0.434 -3.643 -1.561 0.539 0.520 1.033
H 0.831 -3.864 -0.376 3.117 -1.059 0.455
H -2.411 -0.732 -0.102 -2.219 9.554 2.073
H -2.224 -1.768 -1.373 -0.382 -0.074 1.701
H -2.865 -2.400 0.230 -0.577 0.180 0.277
H 0.298 -1.189 -1.927 0.988 1.129 2.510
H 1.509 0.810 -1.464 -0.043 0.282 0.104
H 1.118 0.012 1.497 0.619 0.185 -0.437
H 2.885 1.821 2.010 -1.737 0.160 -2.987
H 2.777 2.250 0.058 -1.592 -0.126 2.125
H 0.270 2.269 2.143 0.852 -0.415 0.429
H 0.503 2.845 -0.920 -0.377 0.698 1.081
H 0.057 3.956 0.504 -0.195 2.709 0.251